## Effects of one substituent, calculated (gas phase, 298.15 K, ±2 kJ/mol)

### Bond dissociation enthalpy

substituent: molecule, product, bond dissociation enthalpy (kJ/mol)
- cyano: N#CCC(=O)CC(O)Cl, N#CCC(=O)C[CH]Cl + [OH], 405.7
- methoxymethyl: COCCC(=O)CC(O)Cl, COCCC(=O)C[CH]Cl + [OH], 409.9
- 4-nitrophenyl: O=C(Cc1ccc([N+](=O)[O-])cc1)CC(O)Cl, O=C(C[CH]Cl)Cc1ccc([N+](=O)[O-])cc1 + [OH], 411.0
- 2-hydroxyethyl: O=C(CCCO)CC(O)Cl, O=C(C[CH]Cl)CCCO + [OH], 411.6
- 4-methoxyphenyl: COc1ccc(CC(=O)CC(O)Cl)cc1, COc1ccc(CC(=O)C[CH]Cl)cc1 + [OH], 412.3
- H: CC(=O)CC(O)Cl, CC(=O)C[CH]Cl + [OH], 413.1

### Proton affinity

substituent: molecule, product, proton affinity (kJ/mol)
- H: N#CCNCC(=O)O, N#CC[NH2+]CC(=O)O, 858.6
- 4-cyanophenyl: N#CCNC(C(=O)O)c1ccc(C#N)cc1, N#CC[NH2+]C(C(=O)O)c1ccc(C#N)cc1, 861.9
- fluoromethyl: N#CCNC(CF)C(=O)O, N#CC[NH2+]C(CF)C(=O)O, 864.8
- methylthio: CSC(NCC#N)C(=O)O, CSC([NH2+]CC#N)C(=O)O, 869.3
- carbamoyl: N#CCNC(C(N)=O)C(=O)O, N#CC[NH2+]C(C(N)=O)C(=O)O, 878.1
- aminomethyl: N#CCNC(CN)C(=O)O, N#CC[NH2+]C(CN)C(=O)O, 912.6

- 4-nitrophenyl: COC(O)(CCF)c1ccc([N+](=O)[O-])cc1, C[OH+]C(O)(CCF)c1ccc([N+](=O)[O-])cc1, 821.9
- H: COC(O)CCF, C[OH+]C(O)CCF, 830.3
- fluoromethyl: COC(O)(CF)CCF, C[OH+]C(O)(CF)CCF, 832.3
- 4-(trifluoromethyl)phenyl: COC(O)(CCF)c1ccc(C(F)(F)F)cc1, C[OH+]C(O)(CCF)c1ccc(C(F)(F)F)cc1, 834.3
- methylthio: COC(O)(CCF)SC, C[OH+]C(O)(CCF)SC, 841.2
- methoxy: COC(O)(CCF)OC, COC(O)(CCF)[OH+]C, 841.7